## Conformers, computed (gas phase, atoms numbered as in the SMILES, hydrogens last, machine-learned potential, ±0.1 kcal/mol)

### C1CS[C@H]2OCC[C@@H]3OCC[C@]32C1

conformer: shape | energy above the lowest (kcal/mol)
1: differs in other angles | 0.00
2: differs in other angles | 2.58

### C1CS[C@H]2OCC[C@@H]3OCC[C@@]32C1

1: O5 on C4 axial; C11 on C12 axial; C8 on C12 equatorial; S3 on C4 equatorial; O9 on C8 axial; C11 on C12 equatorial; C13 on C12 axial | 0.00
2: differs in other angles | 4.89

### CN(c1ccc2ccccc2c1)c1nccs1

1: C1-N2-C3-C4 -143°; C1-N2-C13-N14 17° | 0.00
2: C1-N2-C3-C4 -39°; C1-N2-C13-N14 -12° | 0.10
3: C1-N2-C3-C4 -66°; C1-N2-C13-N14 3° | 0.37
4: C1-N2-C3-C4 -103°; C1-N2-C13-N14 -4° | 0.68
5: C1-N2-C3-C4 -32°; C1-N2-C13-N14 177° | 1.62

### C=C[C@H](N/C=C/C)C(C)C

1: C1-C2-C3-N4 3°; C2-C3-N4-C5 74°; C3-N4-C5-C6 9°; C2-C3-C8-C9 -165° | 0.00
2: C1-C2-C3-N4 -117°; C2-C3-N4-C5 69°; C3-N4-C5-C6 17°; C2-C3-C8-C9 -53° | 0.31
3: C1-C2-C3-N4 -128°; C2-C3-N4-C5 65°; C3-N4-C5-C6 141°; C2-C3-C8-C9 -68° | 0.40
4: C1-C2-C3-N4 -7°; C2-C3-N4-C5 170°; C3-N4-C5-C6 141°; C2-C3-C8-C9 -65° | 0.61
5: C1-C2-C3-N4 -9°; C2-C3-N4-C5 139°; C3-N4-C5-C6 -7°; C2-C3-C8-C9 66° | 1.55

### C=C[C@H](N/C=C\C)C(C)C

1: C1-C2-C3-N4 -1°; C2-C3-N4-C5 77°; C3-N4-C5-C6 -150°; C2-C3-C8-C9 -166° | 0.00
2: C1-C2-C3-N4 -114°; C2-C3-N4-C5 66°; C3-N4-C5-C6 -146°; C2-C3-C8-C9 -176° | 0.76
3: C1-C2-C3-N4 -131°; C2-C3-N4-C5 65°; C3-N4-C5-C6 145°; C2-C3-C8-C9 60° | 1.35
4: C1-C2-C3-N4 7°; C2-C3-N4-C5 -72°; C3-N4-C5-C6 154°; C2-C3-C8-C9 -179° | 2.16

### CN(C)C#CCOc1ccccc1

1: C5-C6-O7-C8 -70°; C6-O7-C8-C9 179° | 0.00
2: C5-C6-O7-C8 71°; C6-O7-C8-C9 180° | 0.00
3: C5-C6-O7-C8 -70°; C6-O7-C8-C9 179° | 0.26
4: C5-C6-O7-C8 -71°; C6-O7-C8-C9 -1° | 0.27
5: C5-C6-O7-C8 -180°; C6-O7-C8-C9 -180° | 0.92